Computed conformers (gas phase, atoms numbered as in the SMILES, hydrogens last, from a machine-learned potential, ±0.1 kcal/mol)

**CC[C@@H]1CC[C@@H]2[C@@H](C[C@H]3CSC[C@H](C(=O)OC)C3)COC[C@H]12**

conformer,shape,energy above the lowest (kcal/mol)
1,C1-C2-C3-C4 -177°; C6-C7-C8-C9 179°; C7-C8-C9-C10 137°; C12-C13-C14-O15 -138°; C13-C14-O16-C17 180°; C5 on C6 axial; C8 on C7 axial; C3 on C22 equatorial; C8 on C9 equatorial; C14 on C13 axial,0.00
2,C1-C2-C3-C4 -177°; C6-C7-C8-C9 -180°; C7-C8-C9-C10 130°; C12-C13-C14-O15 -27°; C13-C14-O16-C17 177°; C5 on C6 axial; C8 on C7 axial; C3 on C22 equatorial; C8 on C9 axial; C14 on C13 equatorial,1.94
3,C1-C2-C3-C4 -177°; C6-C7-C8-C9 -133°; C7-C8-C9-C10 -58°; C12-C13-C14-O15 40°; C13-C14-O16-C17 -179°; C5 on C6 axial; C8 on C7 axial; C3 on C22 equatorial; C8 on C9 equatorial; C14 on C13 axial,3.04
4,C1-C2-C3-C4 177°; C6-C7-C8-C9 -58°; C7-C8-C9-C10 -174°; C12-C13-C14-O15 -12°; C13-C14-O16-C17 179°,5.17
5,C1-C2-C3-C4 -177°; C6-C7-C8-C9 -58°; C7-C8-C9-C10 92°; C12-C13-C14-O15 -13°; C13-C14-O16-C17 178°,6.42

**CC[C@@H]1CC[C@H]2[C@@H](C[C@@H]3CSC[C@@H](C(=O)OC)C3)COC[C@@H]12**

conformer,shape,energy above the lowest (kcal/mol)
1,C1-C2-C3-C4 -171°; C6-C7-C8-C9 -177°; C7-C8-C9-C10 -179°; C12-C13-C14-O15 136°; C13-C14-O16-C17 -180°; C5 on C6 axial; C8 on C7 equatorial; C3 on C22 equatorial; C8 on C9 equatorial; C14 on C13 axial,0.00
2,C1-C2-C3-C4 65°; C6-C7-C8-C9 -67°; C7-C8-C9-C10 -141°; C12-C13-C14-O15 142°; C13-C14-O16-C17 -180°; C5 on C6 axial; C8 on C7 equatorial; C3 on C22 equatorial; C8 on C9 equatorial; C14 on C13 axial,2.13
3,C1-C2-C3-C4 -63°; C6-C7-C8-C9 -77°; C7-C8-C9-C10 70°; C12-C13-C14-O15 138°; C13-C14-O16-C17 180°; C5 on C6 axial; C8 on C7 equatorial; C3 on C22 equatorial; C8 on C9 equatorial; C14 on C13 axial,2.89
4,C1-C2-C3-C4 64°; C6-C7-C8-C9 77°; C7-C8-C9-C10 -142°; C12-C13-C14-O15 138°; C13-C14-O16-C17 -180°; C5 on C6 axial; C8 on C7 equatorial; C3 on C22 equatorial; C8 on C9 equatorial; C14 on C13 axial,3.30
5,C1-C2-C3-C4 -171°; C6-C7-C8-C9 -67°; C7-C8-C9-C10 81°; C12-C13-C14-O15 -34°; C13-C14-O16-C17 178°; C5 on C6 axial; C8 on C7 equatorial; C3 on C22 equatorial; C8 on C9 equatorial; C14 on C13 axial,3.42

**ON[C@@]1(O)C[C@H]1/N=N/[C@H]1CCSCN1**

conformer,shape,energy above the lowest (kcal/mol)
1,H15-O1-N2-C3 115°; O1-N2-C3-O4 59°; N2-C3-O4-H17 -60°; C5-C6-N7-N8 -145°; N7-N8-C9-C10 99°; N8 on C9 equatorial,0.00
2,H15-O1-N2-C3 127°; O1-N2-C3-O4 -82°; N2-C3-O4-H17 75°; C5-C6-N7-N8 -147°; N7-N8-C9-C10 -109°; N8 on C9 equatorial,1.79
3,H15-O1-N2-C3 108°; O1-N2-C3-O4 62°; N2-C3-O4-H17 -57°; C5-C6-N7-N8 -176°; N7-N8-C9-C10 -26°; N8 on C9 equatorial; hydrogen bond O1-H···N14 2.27 Å,2.34
4,H15-O1-N2-C3 113°; O1-N2-C3-O4 60°; N2-C3-O4-H17 -60°; C5-C6-N7-N8 -145°; N7-N8-C9-C10 103°,3.80
5,H15-O1-N2-C3 112°; O1-N2-C3-O4 -85°; N2-C3-O4-H17 -51°; C5-C6-N7-N8 -145°; N7-N8-C9-C10 -79°; N8 on C9 equatorial; hydrogen bond N2-H···N7 2.23 Å,5.79

**C#C/C=C/c1cnnc2c(O)ccc([N+](=O)[O-])c12**

conformer,shape,energy above the lowest (kcal/mol)
1,C3-C4-C5-C6 -36°; C9-C10-O11-H23 0°; C13-C14-N15-O16 -44°; hydrogen bond O11-H···N8 2.03 Å,0.00
2,C3-C4-C5-C6 -130°; C9-C10-O11-H23 0°; C13-C14-N15-O16 -130°; hydrogen bond O11-H···N8 2.04 Å,0.98

**C#C/C=C\c1cnnc2c(O)ccc([N+](=O)[O-])c12**

conformer,shape,energy above the lowest (kcal/mol)
1,C3-C4-C5-C6 113°; C9-C10-O11-H23 0°; C13-C14-N15-O16 -42°; hydrogen bond O11-H···N8 2.04 Å,0.00
2,C3-C4-C5-C6 -56°; C9-C10-O11-H23 1°; C13-C14-N15-O16 49°; hydrogen bond O11-H···N8 2.02 Å,0.34
3,C3-C4-C5-C6 66°; C9-C10-O11-H23 0°; C13-C14-N15-O16 -46°; hydrogen bond O11-H···N8 2.02 Å,0.36

**CC#C[C@@](O)(CNC(C)=O)OC**

conformer,shape,energy above the lowest (kcal/mol)
1,C3-C4-O5-H16 144°; C3-C4-C6-N7 166°; C4-C6-N7-C8 74°; C6-N7-C8-C9 -179°; C3-C4-O11-C12 61°; hydrogen bond O5-H···O10 1.81 Å,0.00
2,C3-C4-O5-H16 145°; C3-C4-C6-N7 -66°; C4-C6-N7-C8 -82°; C6-N7-C8-C9 178°; C3-C4-O11-C12 61°; hydrogen bond O5-H···O10 1.96 Å,0.13
3,C3-C4-O5-H16 -70°; C3-C4-C6-N7 -179°; C4-C6-N7-C8 -101°; C6-N7-C8-C9 168°; C3-C4-O11-C12 -55°,2.40
4,C3-C4-O5-H16 -26°; C3-C4-C6-N7 -61°; C4-C6-N7-C8 101°; C6-N7-C8-C9 -170°; C3-C4-O11-C12 59°,2.66
5,C3-C4-O5-H16 177°; C3-C4-C6-N7 63°; C4-C6-N7-C8 -107°; C6-N7-C8-C9 169°; C3-C4-O11-C12 54°,2.76